**Conformers, calculated (gas phase, atoms numbered as in the SMILES, hydrogens last, machine-learned potential, ±0.1 kcal/mol)**

C[C@H]1N[C@@](/C=C\n2ncnn2)(NS(=O)(=O)c2ncncc2F)CO1:

| conformer | shape | ΔE (kcal/mol) |
| --- | --- | --- |
| 1 | N3-C4-C5-C6 -176°; C5-C6-N7-N8 -174°; N3-C4-N12-S13 -57°; C4-N12-S13-O14 171°; N12-S13-C16-N17 -50°; hydrogen bond N3-H···O15 2.01 Å; hydrogen bond N12-H···N11 2.20 Å | 0.00 |
| 2 | N3-C4-C5-C6 -179°; C5-C6-N7-N8 -171°; N3-C4-N12-S13 -52°; C4-N12-S13-O14 172°; N12-S13-C16-N17 -41°; hydrogen bond N3-H···O15 1.98 Å; hydrogen bond N12-H···N11 2.14 Å | 0.05 |
| 3 | N3-C4-C5-C6 -59°; C5-C6-N7-N8 -165°; N3-C4-N12-S13 153°; C4-N12-S13-O14 168°; N12-S13-C16-N17 120°; hydrogen bond N3-H···N11 2.20 Å | 0.86 |
| 4 | N3-C4-C5-C6 -173°; C5-C6-N7-N8 -8°; N3-C4-N12-S13 -64°; C4-N12-S13-O14 -14°; N12-S13-C16-N17 -13°; hydrogen bond N3-H···N17 2.17 Å; hydrogen bond N12-H···N8 2.17 Å | 0.88 |
| 5 | N3-C4-C5-C6 54°; C5-C6-N7-N8 -165°; N3-C4-N12-S13 167°; C4-N12-S13-O14 -38°; N12-S13-C16-N17 43°; hydrogen bond N12-H···N11 2.05 Å | 1.65 |

C[C@H]1N[C@H](/C=N/O)CCS1:

| conformer | shape | ΔE (kcal/mol) |
| --- | --- | --- |
| 1 | N3-C4-C5-N6 -138°; C5-N6-O7-H18 -180°; C1 on C2 equatorial; C5 on C4 axial | 0.00 |
| 2 | N3-C4-C5-N6 123°; C5-N6-O7-H18 179°; C1 on C2 equatorial; C5 on C4 axial | 2.21 |
| 3 | N3-C4-C5-N6 -128°; C5-N6-O7-H18 -179° | 3.55 |
| 4 | N3-C4-C5-N6 118°; C5-N6-O7-H18 -180°; C1 on C2 axial; C5 on C4 equatorial | 3.90 |
| 5 | N3-C4-C5-N6 129°; C5-N6-O7-H18 178° | 4.31 |

C[C@H]1N[C@H](/C=N\O)CCS1:

| conformer | shape | ΔE (kcal/mol) |
| --- | --- | --- |
| 1 | N3-C4-C5-N6 160°; C5-N6-O7-H18 -177°; C1 on C2 equatorial; C5 on C4 axial | 0.00 |
| 2 | N3-C4-C5-N6 42°; C5-N6-O7-H18 -13°; C1 on C2 equatorial; C5 on C4 axial; hydrogen bond O7-H···N3 1.81 Å | 0.64 |
| 3 | N3-C4-C5-N6 64°; C5-N6-O7-H18 177°; C1 on C2 equatorial; C5 on C4 axial; hydrogen bond N3-H···O7 2.28 Å | 1.72 |
| 4 | N3-C4-C5-N6 159°; C5-N6-O7-H18 -177° | 2.72 |
| 5 | N3-C4-C5-N6 110°; C5-N6-O7-H18 180°; C1 on C2 axial; C5 on C4 equatorial | 4.04 |

C[C@H]1N[C@@H](/C=N/O)CCS1:

| conformer | shape | ΔE (kcal/mol) |
| --- | --- | --- |
| 1 | N3-C4-C5-N6 127°; C5-N6-O7-H18 180°; C1 on C2 equatorial; C5 on C4 equatorial | 0.00 |
| 2 | N3-C4-C5-N6 -128°; C5-N6-O7-H18 -179°; C1 on C2 equatorial; C5 on C4 equatorial | 1.04 |
| 3 | N3-C4-C5-N6 -116°; C5-N6-O7-H18 -180°; C1 on C2 equatorial; C5 on C4 equatorial | 1.96 |

C[C@H]1N[C@@H](/C=N\O)CCS1:

| conformer | shape | ΔE (kcal/mol) |
| --- | --- | --- |
| 1 | N3-C4-C5-N6 -158°; C5-N6-O7-H18 177°; C1 on C2 equatorial; C5 on C4 equatorial | 0.00 |
| 2 | N3-C4-C5-N6 58°; C5-N6-O7-H18 -179°; C1 on C2 equatorial; C5 on C4 equatorial; hydrogen bond N3-H···O7 2.17 Å | 1.33 |
| 3 | N3-C4-C5-N6 -110°; C5-N6-O7-H18 -180°; C1 on C2 equatorial; C5 on C4 equatorial | 2.69 |
| 4 | N3-C4-C5-N6 -161°; C5-N6-O7-H18 178° | 5.32 |
| 5 | N3-C4-C5-N6 62°; C5-N6-O7-H18 180°; C1 on C2 equatorial; C5 on C4 equatorial | 6.96 |

C[C@H]1N[C@H](/C=N/OC=O)N[C@H]2SCCC[C@H]12:

| conformer | shape | ΔE (kcal/mol) |
| --- | --- | --- |
| 1 | N3-C4-C5-N6 -140°; C5-N6-O7-C8 -179°; N6-O7-C8-O9 179°; C1 on C2 equatorial; C5 on C4 axial; S12 on C11 equatorial; C15 on C16 equatorial; N10 on C11 equatorial; C2 on C16 equatorial | 0.00 |
| 2 | N3-C4-C5-N6 -133°; C5-N6-O7-C8 -150°; N6-O7-C8-O9 8°; C1 on C2 equatorial; C5 on C4 axial; S12 on C11 equatorial; C15 on C16 equatorial; N10 on C11 equatorial; C2 on C16 equatorial | 1.08 |
| 3 | N3-C4-C5-N6 -133°; C5-N6-O7-C8 -158°; N6-O7-C8-O9 6°; C1 on C2 equatorial; C5 on C4 axial; S12 on C11 equatorial; C15 on C16 equatorial; N10 on C11 equatorial; C2 on C16 equatorial | 1.09 |
| 4 | N3-C4-C5-N6 12°; C5-N6-O7-C8 178°; N6-O7-C8-O9 180°; C1 on C2 equatorial; C5 on C4 axial; S12 on C11 equatorial; C15 on C16 equatorial; N10 on C11 equatorial; C2 on C16 equatorial | 3.49 |